Conformers of Nc1nc(OC(=O)ONc2nnsn2)c(F)c(OC(F)(F)F)n1 (calculated, isolated molecules, atoms numbered as in the SMILES, hydrogens last, from a machine-learned potential, ±0.4 kJ/mol)

conformer: shape | relative energy (kJ/mol)
- 1: H24-N1-C2-N3 166°; N3-C4-O5-C6 -119°; C4-O5-C6-O7 6°; O5-C6-O8-N9 175°; C6-O8-N9-C10 -71° | 0.00
- 2: H24-N1-C2-N3 14°; N3-C4-O5-C6 -117°; C4-O5-C6-O7 6°; O5-C6-O8-N9 -175°; C6-O8-N9-C10 72° | 0.38
- 3: H24-N1-C2-N3 -168°; N3-C4-O5-C6 -116°; C4-O5-C6-O7 6°; O5-C6-O8-N9 -176°; C6-O8-N9-C10 73° | 0.62
- 4: H24-N1-C2-N3 167°; N3-C4-O5-C6 -119°; C4-O5-C6-O7 6°; O5-C6-O8-N9 177°; C6-O8-N9-C10 -69° | 3.87
- 5: H24-N1-C2-N3 -22°; N3-C4-O5-C6 29°; C4-O5-C6-O7 -133°; O5-C6-O8-N9 -175°; C6-O8-N9-C10 84° | 3.91